**Tautomeric equilibria, computed (gas phase, 298.15 K, from a machine-learned potential, ±0.018 eV)**

tautomer A: tautomer B; ΔH (A to B) (eV); ΔG (A to B) (eV); B at equilibrium (%)
CSCC(=O)NCCO: CSC=C(O)NCCO; 0.885; 0.877; <1
CSCC(=O)NCCO: CSCC(O)=NCCO; 0.583; 0.576; <1